Bonds broken and formed (calculated, gas phase, 298.15 K, bond dissociation enthalpies in kJ/mol, machine-learned potential, ±2 kJ/mol):

C=CC(CC(=O)O)OC(C)=O + BrBr → C=CC(CBr)OC(C)=O + O=C(O)Br; broken C-C in C=CC(CC(=O)O)OC(C)=O 391.7, Br-Br in BrBr 192.5; formed C-Br in C=CC(CBr)OC(C)=O 298.0, C-Br in O=C(O)Br 287.7; ΔH 584.2 - 585.7 = -1.5 kJ/mol

C=CC(CC(C)=O)OC(=O)CN(C)C + ClCl → CC(=O)Cl + C=CC(CCl)OC(=O)CN(C)C; broken C-C in C=CC(CC(C)=O)OC(=O)CN(C)C 351.8, Cl-Cl in ClCl 242.0; formed C-Cl in CC(=O)Cl 352.4, C-Cl in C=CC(CCl)OC(=O)CN(C)C 354.7; ΔH 593.8 - 707.1 = -113.3 kJ/mol